## Enthalpies of isomers of C10H15N5O5 (calculated, isolated molecules, 298.15 K, ±4 kJ/mol)

isomer: relative enthalpy (kJ/mol)
- CC(=O)Nc1c[nH]nc1O[C@H]1NCC[C@]1(CO)[N+](=O)[O-]: 0.0
- CN[C@H]1[C@H]([N+](=O)[O-])[C@@H](C(=O)O)C[C@H]1NCc1ncno1: 53.7